Relaxed molecules, calculated positions (Å). Atoms in the order of the SMILES, hydrogens last

CC(=O)/C=N\OC(=O)C[S@@](C)=O

{"atoms": ["C", "C", "O", "C", "N", "O", "C", "O", "C", "S", "C", "O", "H", "H", "H", "H", "H", "H", "H", "H", "H"],
 "positions": [[-1.565, -2.273, -0.398], [-1.583, -1.727, -1.79], [-1.35, -2.371, -2.787], [-1.978, -0.276, -1.966], [-1.274, 0.746, -1.684], [-0.025, 0.3, -1.159], [0.652, 1.29, -0.523], [0.267, 2.408, -0.354], [1.95, 0.732, -0.01], [1.763, 0.12, 1.702], [1.374, 1.687, 2.48], [0.526, -0.694, 1.736], [-0.889, -1.693, 0.232], [-2.565, -2.184, 0.03], [-1.266, -3.316, -0.424], [-2.934, -0.051, -2.423], [2.273, -0.13, -0.589], [2.714, 1.506, -0.003], [0.47, 2.102, 2.042], [1.227, 1.462, 3.533], [2.215, 2.367, 2.354]]}

Angles: C1–C2–O3 125°, C1–C2–C4 117°, O3–C2–C4 118°, C2–C4–N5 127°, C4–N5–O6 108°, N5–O6–C7 112°, O6–C7–O8 126°, O6–C7–C9 109°, O8–C7–C9 125°, C7–C9–S10 111°, C9–S10–C11 98°, C9–S10–O12 107°, C11–S10–O12 107°

CS[C@@H]1O[C@@H]1c1ccc([N+](=O)[O-])cc1

{"atoms": ["C", "S", "C", "O", "C", "C", "C", "C", "C", "N", "O", "O", "C", "C", "H", "H", "H", "H", "H", "H", "H", "H", "H"],
 "positions": [[1.895, -1.592, 3.366], [1.55, -1.157, 1.649], [1.47, 0.594, 1.857], [0.232, 1.199, 2.243], [0.708, 1.434, 0.92], [-0.077, 0.873, -0.209], [-1.17, 0.039, 0.011], [-1.884, -0.476, -1.062], [-1.482, -0.145, -2.347], [-2.231, -0.69, -3.486], [-1.85, -0.39, -4.608], [-3.187, -1.411, -3.243], [-0.402, 0.687, -2.597], [0.295, 1.201, -1.513], [2.818, -1.125, 3.704], [2.012, -2.673, 3.398], [1.067, -1.301, 4.007], [2.335, 1.03, 2.348], [1.086, 2.438, 0.755], [-1.455, -0.2, 1.025], [-2.736, -1.12, -0.919], [-0.13, 0.921, -3.613], [1.136, 1.86, -1.683]]}

Angles: C1–S2–C3 98°, S2–C3–O4 119°, S2–C3–C5 121°, O4–C3–C5 59°, C3–O4–C5 62°, C3–C5–O4 59°, C3–C5–C6 123°, O4–C5–C6 118°, C5–C6–C7 121°, C5–C6–C14 119°, C7–C6–C14 120°, C6–C7–C8 120°, C7–C8–C9 119°, C8–C9–N10 119°, C8–C9–C13 122°, N10–C9–C13 119°, C9–N10–O11 118°, C9–N10–O12 118°, O11–N10–O12 125°, C9–C13–C14 118°, C6–C14–C13 121°

O=C(/C=C/S)OCc1ccco1

{"atoms": ["O", "C", "C", "C", "S", "O", "C", "C", "C", "C", "C", "O", "H", "H", "H", "H", "H", "H", "H", "H"],
 "positions": [[-0.56, 1.177, 1.26], [0.427, 1.239, 0.565], [0.846, 2.406, -0.228], [0.091, 3.509, -0.211], [0.37, 4.997, -1.057], [1.306, 0.23, 0.421], [0.961, -0.978, 1.132], [-0.022, -1.795, 0.388], [-1.378, -1.864, 0.409], [-1.745, -2.828, -0.581], [-0.584, -3.266, -1.126], [0.479, -2.65, -0.55], [1.758, 2.324, -0.802], [-0.813, 3.515, 0.387], [1.512, 4.63, -1.652], [0.566, -0.714, 2.108], [1.9, -1.514, 1.232], [-2.022, -1.28, 1.042], [-2.735, -3.151, -0.849], [-0.354, -3.984, -1.891]]}

Angles: O1–C2–C3 126°, O1–C2–O6 124°, C3–C2–O6 111°, C2–C3–C4 119°, C3–C4–S5 128°, C2–O6–C7 115°, O6–C7–C8 112°, C7–C8–C9 133°, C7–C8–O12 117°, C9–C8–O12 110°, C8–C9–C10 106°, C9–C10–C11 106°, C10–C11–O12 111°, C8–O12–C11 107°